**Conformers (calculated, isolated molecules, atoms numbered as in the SMILES, hydrogens last, machine-learned potential, ±0.004 eV)**

**O=[N+]([O-])C/C=N/CBr**

conformer,shape,relative energy (eV)
1,O1-N2-C4-C5 -39°; N2-C4-C5-N6 -129°; C5-N6-C7-Br8 110°,0.000
2,O1-N2-C4-C5 137°; N2-C4-C5-N6 -134°; C5-N6-C7-Br8 -114°,0.013

**CNCc1cccc(NO)c1**

conformer,shape,relative energy (eV)
1,C1-N2-C3-C4 73°; N2-C3-C4-C5 -144°; C7-C8-N9-O10 -30°; C8-N9-O10-H22 123°,0.000
2,C1-N2-C3-C4 -73°; N2-C3-C4-C5 139°; C7-C8-N9-O10 -31°; C8-N9-O10-H22 123°,0.001
3,C1-N2-C3-C4 -178°; N2-C3-C4-C5 137°; C7-C8-N9-O10 -31°; C8-N9-O10-H22 122°,0.007
4,C1-N2-C3-C4 -179°; N2-C3-C4-C5 141°; C7-C8-N9-O10 30°; C8-N9-O10-H22 -123°,0.007
5,C1-N2-C3-C4 71°; N2-C3-C4-C5 46°; C7-C8-N9-O10 -155°; C8-N9-O10-H22 -123°,0.016

**O=C(O)CC/C(=N/O)c1ccncc1**

conformer,shape,relative energy (eV)
1,O1-C2-O3-H15 0°; O1-C2-C4-C5 -12°; C2-C4-C5-C6 -67°; C4-C5-C6-N7 -29°; C6-N7-O8-H20 -176°,0.000
2,O1-C2-O3-H15 0°; O1-C2-C4-C5 22°; C2-C4-C5-C6 68°; C4-C5-C6-N7 5°; C6-N7-O8-H20 -179°,0.020
3,O1-C2-O3-H15 -2°; O1-C2-C4-C5 100°; C2-C4-C5-C6 -60°; C4-C5-C6-N7 113°; C6-N7-O8-H20 -179°,0.054
4,O1-C2-O3-H15 1°; O1-C2-C4-C5 -151°; C2-C4-C5-C6 62°; C4-C5-C6-N7 6°; C6-N7-O8-H20 176°,0.055
5,O1-C2-O3-H15 -1°; O1-C2-C4-C5 44°; C2-C4-C5-C6 83°; C4-C5-C6-N7 119°; C6-N7-O8-H20 -178°,0.056

**O=C(O)CC/C(=N\O)c1ccncc1**

conformer,shape,relative energy (eV)
1,O1-C2-O3-H15 0°; O1-C2-C4-C5 4°; C2-C4-C5-C6 -177°; C4-C5-C6-N7 -83°; C6-N7-O8-H20 -179°,0.000
2,O1-C2-O3-H15 -1°; O1-C2-C4-C5 -22°; C2-C4-C5-C6 -81°; C4-C5-C6-N7 -69°; C6-N7-O8-H20 -179°,0.005
3,O1-C2-O3-H15 1°; O1-C2-C4-C5 26°; C2-C4-C5-C6 79°; C4-C5-C6-N7 69°; C6-N7-O8-H20 179°,0.005
4,O1-C2-O3-H15 0°; O1-C2-C4-C5 -7°; C2-C4-C5-C6 178°; C4-C5-C6-N7 82°; C6-N7-O8-H20 177°,0.017
5,O1-C2-O3-H15 1°; O1-C2-C4-C5 14°; C2-C4-C5-C6 74°; C4-C5-C6-N7 76°; C6-N7-O8-H20 177°,0.029

**Sc1cnc(Cc2ccccc2)cn1**

conformer,shape,relative energy (eV)
1,H15-S1-C2-C3 -178°; N4-C5-C6-C7 85°; C5-C6-C7-C8 108°,0.000
2,H15-S1-C2-C3 178°; N4-C5-C6-C7 -95°; C5-C6-C7-C8 -109°,0.003
3,H15-S1-C2-C3 -180°; N4-C5-C6-C7 -149°; C5-C6-C7-C8 -107°,0.008
4,H15-S1-C2-C3 179°; N4-C5-C6-C7 131°; C5-C6-C7-C8 -67°,0.013
5,H15-S1-C2-C3 -179°; N4-C5-C6-C7 124°; C5-C6-C7-C8 -72°,0.015

**COC=S**

conformer,shape,relative energy (eV)
1,C1-O2-C3-S4 0°,0.000
2,C1-O2-C3-S4 -180°,0.238